**Heats of reaction, calculated (isolated molecules, 298.15 K, machine-learned potential, ±3 kJ/mol)**

reaction	ΔH (kJ/mol)	Gibbs energy of reaction (kJ/mol)	log10 K
C=C(C=CSC)c1ccc(OC)cc1 + [H][H] -> C=C(CCSC)c1ccc(OC)cc1	-103.3	-66.0	11.6